C54 fullerenes with a closed shell (machine-learned potential, ±17 kJ/mol), calculated

| cage | pairs of pentagons that share an edge | roundness (shortest over longest axis) | energy above the lowest C54 cage with a closed shell (kJ/mol) |
| --- | --- | --- | --- |
| C54 no. 420 | 7 | 0.78 | 230 |
| C54 no. 508 | 7 | 0.78 | 255 |
| C54 no. 372 | 8 | 0.83 | 303 |
| C54 no. 500 | 9 | 0.80 | 415 |
| C54 no. 85 | 9 | 0.66 | 428 |
| C54 no. 304 | 9 | 0.72 | 433 |
| C54 no. 210 | 9 | 0.65 | 482 |
| C54 no. 251 | 10 | 0.70 | 516 |

C60 fullerenes with a closed shell (from a machine-learned potential, ±0.17 eV)

cage,pairs of pentagons that share an edge,roundness (shortest over longest axis),energy above the lowest C60 cage with a closed shell (eV)
C60 no. 1723,6,0.85,5.91
C60 no. 1688,6,0.82,6.51
C60 no. 588,8,0.75,6.94
C60 no. 1150,8,0.72,7.41
C60 no. 635,8,0.71,7.64
C60 no. 1386,8,0.68,7.87
C60 no. 1187,8,0.66,8.06
C60 no. 1192,8,0.63,8.75
C60 no. 611,9,0.62,8.88
C60 no. 1391,8,0.63,8.98
C60 no. 1098,10,0.83,9.15
C60 no. 136,9,0.62,9.45
C60 no. 417,10,0.61,9.84
C60 no. 347,9,0.60,9.94
C60 no. 235,10,0.63,9.97
C60 no. 310,10,0.58,10.31
C60 no. 1273,9,0.64,10.64
C60 no. 747,9,0.61,11.10
C60 no. 55,13,0.50,12.92
C60 no. 165,12,0.56,13.29

Isomers of C48 with a closed shell (from a machine-learned potential, ±4 kcal/mol)

cage: C48 no. 160, C48 no. 187, C48 no. 178, C48 no. 141, C48 no. 134, C48 no. 170, C48 no. 69, C48 no. 6
pairs of pentagons that share an edge: 8, 9, 9, 10, 10, 10, 12, 14
roundness (shortest over longest axis): 0.77, 0.90, 0.80, 0.77, 0.74, 0.72, 0.62, 0.56
energy above the lowest C48 cage with a closed shell (kcal/mol): 20.2, 44.1, 47.5, 67.9, 74.7, 86.7, 125.2, 160.0